# Deprotonation enthalpies of NC(=O)CC(=S)Oc1ccccc1 (computed, isolated molecules, 298.15 K, ±0.02 eV)

{"ion_formed": "NC(=O)[CH-]C(=S)Oc1ccccc1", "atom": "C", "deprotonation_enthalpy_ev": 14.165}
{"ion_formed": "[NH-]C(=O)CC(=S)Oc1ccccc1", "atom": "N", "deprotonation_enthalpy_ev": 15.199}